**Molecules in contact, computed (gas phase, best geometry found, against the relaxed molecules far apart, from a machine-learned potential, ±0.1 kcal/mol)**

{"pair": "indole, c1ccc2[nH]ccc2c1 with hydrazine, NN", "interaction_energy_kcal_per_mol": -8.0}

22
c1ccc2[nH]ccc2c1 and NN, interaction energy -8.0 kcal/mol
C 0.74 2.89 -0.70
C 0.08 2.47 0.47
C -0.37 1.17 0.61
C -0.16 0.29 -0.46
N -0.49 -1.03 -0.59
C -0.06 -1.47 -1.82
C 0.55 -0.45 -2.50
C 0.50 0.70 -1.64
C 0.95 2.02 -1.75
H 1.08 3.91 -0.77
H -0.07 3.17 1.28
H -0.89 0.85 1.51
H -0.93 -1.59 0.14
H -0.22 -2.49 -2.12
H 0.98 -0.51 -3.48
H 1.46 2.35 -2.65
N -1.16 -2.19 2.04
N 0.22 -2.14 2.41
H -1.50 -3.12 2.26
H -1.72 -1.53 2.58
H 0.67 -1.45 1.82
H 0.34 -1.85 3.37